## Calculated tautomeric equilibria (gas phase, 298.15 K, machine-learned potential, ±2 kJ/mol)

| tautomer A | tautomer B | ΔH (A to B) (kJ/mol) | ΔG (A to B) (kJ/mol) | B at equilibrium (%) |
| --- | --- | --- | --- | --- |
| C#CCN=C(O)Cc1ccc(C#N)cc1 | C#CCNC(=O)Cc1ccc(C#N)cc1 | -56.2 | -59.7 | >99 |
| C#CCNC(O)=Cc1ccc(C#N)cc1 | C#CCNC(=O)Cc1ccc(C#N)cc1 | -83.9 | -85.7 | >99 |
| C#CCN=C(O)Cc1ccccc1 | C#CCNC(=O)Cc1ccccc1 | -58.5 | -62.4 | >99 |
| C#CCNC(O)=Cc1ccccc1 | C#CCNC(=O)Cc1ccccc1 | -87.7 | -91.2 | >99 |
| C=C(C)C=C(O)NCC1CC1 | C=C(C)CC(=O)NCC1CC1 | -90.2 | -91.4 | >99 |
| C=C(C)CC(O)=NCC1CC1 | C=C(C)CC(=O)NCC1CC1 | -62.4 | -63.2 | >99 |